# Reaction enthalpies from bond strengths (computed, isolated molecules, 298.15 K, bond dissociation enthalpies in kcal/mol, ±0.6 kcal/mol)

CC(=O)OC1CN(C(C)(C)C)CCO1 + hydrogen chloride, Cl -> CC(C)(C)N1CCOC(OC(=O)CCl)C1 + hydrogen, [H][H]; broken C-H in CC(=O)OC1CN(C(C)(C)C)CCO1 98.6, Cl-H in hydrogen chloride, Cl 103.0; formed C-Cl in CC(C)(C)N1CCOC(OC(=O)CCl)C1 75.5, H-H in hydrogen, [H][H] 104.1; ΔH 201.6 - 179.6 = 22.0 kcal/mol